# Calculated heats of reaction (isolated molecules, 298.15 K, ±0.5 kcal/mol)

reaction	type	heat of reaction (kcal/mol)
O=CC1C=N1 + methanol, CO -> COC(O)C1C=N1	addition of methanol to the carbonyl group	-10.8